## Conformers of CC(=O)c1cc([N+](=O)[O-])n[nH]1 (calculated, isolated molecules, atoms numbered as in the SMILES, hydrogens last, ±0.4 kJ/mol)

conformer: shape | relative energy (kJ/mol)
1: C1-C2-C4-C5 0°; C5-C6-N7-O8 -179° | 0.0
2: C1-C2-C4-C5 -180°; C5-C6-N7-O8 -180° | 16.0